Calculated geometry (isolated molecules, Å, at the energy minimum):

47
C17H27N3
H 4.968 -0.434 -1.330
H 0.576 -2.703 -0.996
C 1.607 -2.381 -0.825
H 2.948 -0.818 1.634
C -1.975 -0.241 -1.358
H 3.935 -1.819 0.835
H -0.346 0.630 2.660
H 4.369 -2.822 -0.988
C 2.482 -2.748 -2.019
C -1.101 2.482 1.909
C -2.396 2.349 2.703
C -0.690 1.027 1.700
H -2.902 0.051 -3.365
H -1.297 2.951 0.939
H -2.977 3.270 2.755
H -1.144 -0.896 -1.563
H -2.043 -0.687 1.767
H 2.074 -2.281 -2.920
C -2.389 0.315 -0.110
H 3.039 0.709 -0.282
H 1.294 1.414 1.004
C 3.914 -2.266 -1.813
H -0.337 3.069 2.418
C -2.025 0.319 1.345
H -4.540 1.505 -2.144
N -3.781 1.040 -1.684
C 1.633 -0.882 -0.563
H -2.157 2.051 3.727
H 1.257 -0.370 -1.466
N 0.798 -0.570 0.590
C -2.857 0.228 -2.305
H -0.046 -1.128 0.537
H 0.099 1.241 -0.283
H 4.519 -2.484 -2.694
H -3.752 0.644 2.690
C -3.488 1.084 -0.352
C 3.071 -0.382 -0.335
H 3.590 -0.231 -2.405
N 3.664 -0.847 0.916
H -4.036 2.836 0.778
C 3.948 -0.768 -1.522
H -5.117 1.469 1.012
C -3.153 1.221 1.988
H 1.955 -2.904 0.070
H 2.461 -3.826 -2.184
C 0.421 0.837 0.689
C -4.075 1.745 0.842

Structure: N[C@H]1CCCC[C@H]1NC[C@H]1CC[C@H]2Cc3[nH]ccc3[C@H]21

47
C17H27N3
H -1.266 0.388 0.639
H 2.966 1.529 1.674
H -0.057 -0.183 3.172
C 0.540 0.573 2.631
C -2.202 -1.075 -3.703
C 0.815 -1.921 -0.946
H -0.878 -2.573 -4.552
H 0.838 -1.769 -3.090
H 2.651 3.891 2.354
H 3.549 -0.554 3.505
H 0.648 -2.691 -0.185
C -1.637 -2.452 -3.775
C -1.014 -2.591 -2.358
H 1.717 0.905 4.368
C -2.160 -0.492 -2.471
C 2.758 1.768 2.718
H 0.796 2.865 1.080
H -0.362 2.125 3.802
C -0.169 1.922 2.744
N 2.597 -0.628 3.170
H -2.971 -0.374 -5.553
C -1.494 -1.383 -1.471
H 0.151 3.999 2.261
H -1.142 1.872 2.254
H 1.006 -3.436 -2.535
C -2.760 0.795 -2.579
C 1.908 0.656 3.315
H -1.315 -3.535 -1.902
H -2.192 -1.722 -0.700
C -0.480 -0.372 0.634
N 0.717 0.186 1.239
H 3.716 1.810 3.245
H -0.870 -1.232 1.207
H 2.142 -1.338 3.730
H 1.921 3.383 3.866
H -3.626 1.751 -4.399
N -2.801 -0.213 -4.579
H 0.112 0.058 -1.364
H 1.458 -0.507 1.217
C -3.144 0.933 -3.895
H -2.897 1.537 -1.812
C 0.513 -2.486 -2.330
H -2.408 -3.204 -3.953
C 0.671 3.047 2.148
C -0.228 -0.811 -0.795
C 2.042 3.111 2.813
H 1.840 -1.564 -0.842

Structure: N[C@H]1CCCC[C@H]1NC[C@H]1CC[C@@H]2Cc3[nH]ccc3[C@H]12

28
C11H13NO2S
C 0.763 2.917 1.278
H 0.137 -5.609 -1.913
C -1.964 -1.966 -0.455
H 2.278 5.870 -1.233
C 2.116 5.348 -0.293
C -1.900 -3.310 -0.807
N 0.106 0.788 0.663
C 0.269 4.323 1.477
O -0.291 2.113 0.956
H -1.565 -5.820 -1.500
H -1.904 0.604 0.262
S 0.330 5.232 -0.085
H -2.797 -3.825 -1.122
C -0.928 0.127 0.307
C -0.819 -1.285 -0.051
H 2.559 5.921 0.518
H -0.318 -6.057 -0.276
H 1.401 -3.831 -0.314
C -0.693 -4.000 -0.761
C 0.400 -1.971 -0.002
H 2.568 4.361 -0.341
H -2.911 -1.442 -0.498
O 1.905 2.569 1.354
C 0.454 -3.308 -0.353
C -0.609 -5.452 -1.135
H 1.290 -1.444 0.310
H 0.894 4.815 2.219
H -0.770 4.331 1.796

Structure: CSCC(=O)O/N=C/c1ccc(C)cc1

23
C8H10N2O2S
C 0.210 1.797 -2.795
S -0.150 2.552 -1.213
H -1.051 -2.534 0.864
H 0.752 0.870 -2.634
C 1.335 -0.267 2.740
C -0.046 -0.624 0.819
H -0.080 -3.165 3.046
O 1.128 2.571 -0.460
C 0.172 -2.214 2.594
N -0.811 -0.843 -1.520
C -0.657 -0.153 -0.448
H 1.118 1.162 1.142
H -0.448 -2.481 -2.303
C -1.221 1.236 -0.527
H -2.108 1.248 -1.161
C -0.378 -1.861 1.370
H 0.828 2.515 -3.328
H -0.716 1.614 -3.335
N 1.021 -1.445 3.282
H -1.487 1.602 0.463
H 2.025 0.347 3.304
C 0.826 0.196 1.531
O -0.263 -2.122 -1.432

Structure: C[S@](=O)C/C(=N/O)c1ccncc1

23
C8H10N2O2S
C -1.911 1.823 -1.342
C 0.697 -1.133 1.940
N 0.087 1.494 1.241
C 0.439 -1.706 -0.364
O -0.893 -0.170 -2.722
H 1.113 2.239 -1.043
C 0.781 -2.488 2.213
H -0.158 3.279 1.681
H 0.260 -1.455 -1.400
N 0.702 -3.445 1.281
H 0.460 -3.821 -0.723
H 0.923 -2.828 3.230
S -0.566 1.230 -2.364
C 0.531 -3.040 0.023
C 0.761 1.210 -1.095
H 1.529 0.590 -1.555
C 0.423 0.714 0.275
H -2.084 1.123 -0.527
O 0.055 2.838 0.855
C 0.519 -0.722 0.617
H 0.775 -0.405 2.733
H -2.778 1.864 -1.995
H -1.663 2.810 -0.960

Structure: C[S@](=O)C/C(=N\O)c1ccncc1